Calculated positions (Å), a relaxed molecule. Atoms in the order of the SMILES, hydrogens last

CP(C)[C@H](c1ccccc1)C1CCC1:

atom x y z
C1 1.542 -2.208 1.798
P2 0.802 -0.526 1.883
C3 2.356 0.449 1.796
C4 0.228 -0.318 0.122
C5 0.031 1.149 -0.161
C6 0.817 1.804 -1.110
C7 0.641 3.158 -1.372
C8 -0.327 3.882 -0.686
C9 -1.115 3.241 0.264
C10 -0.937 1.888 0.525
C11 -1.047 -1.103 -0.160
C12 -1.652 -1.003 -1.580
C13 -2.051 -2.490 -1.464
C14 -0.992 -2.639 -0.352
H15 0.763 -2.968 1.779
H16 2.142 -2.366 2.694
H17 2.182 -2.330 0.922
H18 2.980 0.147 0.953
H19 2.917 0.304 2.720
H20 2.122 1.508 1.701
H21 1.019 -0.693 -0.540
H22 1.573 1.245 -1.646
H23 1.260 3.647 -2.111
H24 -0.467 4.934 -0.891
H25 -1.870 3.796 0.806
H26 -1.546 1.401 1.276
H27 -1.812 -0.855 0.581
H28 -0.864 -0.860 -2.320
H29 -2.434 -0.266 -1.748
H30 -3.059 -2.599 -1.067
H31 -1.949 -3.114 -2.348
H32 -1.227 -3.274 0.500
H33 -0.027 -2.939 -0.765

Aromatic bonds: C5:C6, C5:C10, C6:C7, C7:C8, C8:C9, C9:C10